Calculated geometry of O=S(=O)(c1cnc2ccccc2n1)[C@H]1CC[C@@H]2CC[C@H]2C1, C16H18N2O2S (gas phase, Å, at the energy minimum)

Rotational constants (GHz): 0.607, 0.156, 0.139

39
O=S(=O)(c1cnc2ccccc2n1)[C@H]1CC[C@@H]2CC[C@H]2C1
H -2.284 -1.282 2.873
N -0.705 -2.551 3.260
H 0.595 0.019 -2.603
S -1.180 0.982 1.441
C 2.799 -2.027 2.172
O -0.686 2.069 2.233
H 3.371 -1.293 1.624
H -0.578 3.306 -0.120
H 0.551 1.148 -0.073
H -1.861 3.792 -3.313
N 0.856 -0.667 1.843
C -0.983 2.516 -0.752
H -0.180 4.338 -3.528
C 2.590 -4.095 3.411
C -0.533 1.140 -0.211
C -0.470 2.540 -2.172
H -0.888 -0.794 -3.105
C 1.247 -3.894 3.596
C -0.818 3.477 -3.348
C 0.631 -2.736 3.070
H -1.289 2.136 -5.139
H 0.623 2.448 -2.152
H 4.427 -3.339 2.561
C -0.949 -0.066 -1.071
C -0.654 2.224 -4.262
H -0.547 -0.977 -0.625
C -1.224 -1.459 2.752
C -1.007 1.388 -3.014
H -2.099 1.398 -2.920
C 3.370 -3.157 2.693
H 0.390 2.093 -4.549
H 3.063 -4.978 3.816
H -2.073 2.585 -0.736
H -2.038 -0.146 -1.043
C -0.425 -0.521 2.052
C 1.416 -1.796 2.354
C -0.496 0.051 -2.538
H 0.629 -4.595 4.140
O -2.592 0.723 1.382